Computed enthalpies of isomers (isolated molecules, 298.15 K)

C6H6F2 (±0.18 kcal/mol):

{"isomer": "F[C@H]1C=C[C@@H](F)C=C1", "relative_enthalpy_kcal_per_mol": 0.0}
{"isomer": "F[C@H]1C=C[C@H](F)C=C1", "relative_enthalpy_kcal_per_mol": 0.1}

C13H15NS (±0.7 kcal/mol):

{"isomer": "N#Cc1ccc([C@H]2CC[C@H](S)CC2)cc1", "relative_enthalpy_kcal_per_mol": 0.0}
{"isomer": "CS[C@@H]1CC[C@@H](c2ccc(C#N)cc2)C1", "relative_enthalpy_kcal_per_mol": 8.1}
{"isomer": "CS/C=C/C=C\\C=C\\c1ccc(N)cc1", "relative_enthalpy_kcal_per_mol": 30.6}
{"isomer": "C=C/C=C/S[C@@H](C=C)c1ccc(N)cc1", "relative_enthalpy_kcal_per_mol": 40.9}
{"isomer": "C=C[C@@H](S/C=C/c1ccncc1)C(=C)C", "relative_enthalpy_kcal_per_mol": 46.6}
{"isomer": "C=C[C@@H](S/C=C/c1ccncc1)C1CC1", "relative_enthalpy_kcal_per_mol": 54.5}